# Bonds broken and formed, calculated (gas phase, 298.15 K, bond dissociation enthalpies in kJ/mol, machine-learned potential, ±2 kJ/mol)

CC(C)(C)CCOO + Br -> OOCCBr + CC(C)C; broken C-C in CC(C)(C)CCOO 360, Br-H in Br 365; formed C-Br in OOCCBr 298, C-H in CC(C)C 405; ΔH 725 - 703 = 22 kJ/mol